**Bonds broken and formed, computed (gas phase, 298.15 K, bond dissociation enthalpies in kJ/mol, machine-learned potential, ±2 kJ/mol)**

C=CCC[SiH2]C(N)=O + chlorine (ClCl) -> NC(=O)[SiH2]CCCl + vinyl chloride (C=CCl)
Broken: C-C in C=CCC[SiH2]C(N)=O 411.5, Cl-Cl in chlorine (ClCl) 242.0
Formed: C-Cl in NC(=O)[SiH2]CCCl 348.2, C-Cl in vinyl chloride (C=CCl) 396.0
ΔH = 653.5 - 744.2 = -90.7 kJ/mol